Distorted molecules, calculated positions (Å) and forces (kcal/mol/Å, ±0.2). Atoms in the order of the SMILES, hydrogens last

CC(C)[C@@H]1C(=O)NC(=O)[C@H]1O

Energy above the relaxed shape: 50.4 kcal/mol

22
positions, forces
C 0.832 1.369 -1.269 -0.4 0.3 -0.8
C 1.268 0.457 -0.127 4.3 0.6 -7.4
C 1.556 1.259 1.136 -2.6 -2.1 0.8
C 0.249 -0.643 0.168 -13.6 42.0 67.5
C -0.198 -1.437 -0.877 250.3 -124.7 -247.1
O 0.737 -1.939 -1.854 -105.7 60.5 115.4
N -1.408 -1.793 -1.044 -95.8 5.4 33.0
C -2.092 -1.185 -0.016 -40.8 3.9 17.4
O -3.236 -1.381 0.310 2.9 0.6 -0.4
C -1.132 -0.212 0.653 -5.2 14.6 23.8
O -1.248 -0.265 2.051 -3.5 0.1 -0.4
H 0.643 0.807 -2.183 0.4 -1.1 0.7
H -0.067 1.932 -1.013 0.0 0.5 0.3
H 1.616 2.096 -1.482 -0.4 -0.5 0.6
H 2.182 -0.053 -0.439 -2.0 -0.7 -0.3
H 0.660 1.777 1.481 0.0 0.4 0.4
H 1.895 0.616 1.947 0.2 0.1 0.2
H 2.325 2.007 0.945 -0.2 -0.5 -0.7
H 0.657 -1.311 0.933 -0.3 -0.1 0.5
H -1.831 -2.447 -1.683 13.0 -0.1 -4.1
H -1.379 0.787 0.275 -0.3 0.1 -0.9
H -2.186 -0.354 2.252 -0.4 0.6 1.3

Bond to hydrogen, length, relaxed length, force on H away from its neighbour:
C1–H12 1.089 1.089 -0.1
C1–H13 1.091 1.091 0.3
C1–H14 1.090 1.090 -0.7
C2–H15 1.092 1.092 -1.3
C3–H16 1.091 1.091 0.3
C3–H17 1.089 1.089 0.2
C3–H18 1.090 1.090 -0.4
C4–H19 1.094 1.094 0.3
N7–H20 1.007 1.007 -2.8
C10–H21 1.096 1.096 0.5
O11–H22 0.963 0.963 0.6

C=C(O)CO/C=C/CO

Energy above the relaxed shape: 73.8 kcal/mol

19
positions, forces
C -2.089 -0.989 1.200 28.1 96.6 -33.3
C -1.131 -0.015 1.591 -163.0 -48.5 -119.5
O -0.332 -0.251 2.571 61.5 43.0 36.8
C -1.149 1.337 0.791 13.3 -69.1 -7.6
O 0.191 1.631 0.678 66.1 39.5 -19.3
C 0.990 1.035 -0.337 24.7 177.7 140.8
C 0.602 0.111 -1.008 -61.9 -221.6 -185.7
C 1.572 -0.651 -2.110 25.2 219.4 56.9
O 1.917 -1.805 -1.739 -4.6 -139.9 -121.2
H -2.246 -1.747 1.840 -5.1 -66.4 46.0
H -2.858 -0.949 0.357 35.7 14.8 27.9
H 0.263 0.542 2.534 -2.6 -24.2 12.3
H -1.540 2.110 1.427 -14.7 9.8 -3.6
H -1.612 1.202 -0.265 5.5 7.0 47.9
H 1.885 1.621 -0.456 7.5 -6.1 4.6
H -0.397 -0.382 -0.976 21.8 12.8 10.6
H 2.558 0.062 -2.035 -43.1 -20.0 -13.3
H 1.241 -0.517 -3.106 -16.2 -13.4 -20.6
H 2.062 -1.943 -0.893 21.9 -11.0 140.2

Bond to hydrogen, length, relaxed length, force on H away from its neighbour:
C1–H10 1.004 1.080 80.2
C1–H11 1.142 1.078 -44.1
O3–H12 0.992 0.962 -21.4
C4–H13 1.075 1.089 10.3
C4–H14 1.161 1.089 -46.6
C6–H15 1.076 1.082 2.4
C7–H16 1.114 1.081 -24.9
C8–H17 1.219 1.094 -47.4
C8–H18 1.058 1.088 22.8
O9–H19 0.869 0.959 141.8

O=C(O)N(C(F)F)C(F)(F)F

Energy above the relaxed shape: 6.8 kcal/mol

13
positions, forces
O 0.152 -1.257 1.860 -0.3 0.2 0.2
C -0.197 -0.274 1.275 0.0 1.0 -1.0
O -0.885 0.738 1.831 -0.4 0.6 0.6
N 0.064 -0.034 -0.068 -4.4 1.1 12.6
C -0.397 1.142 -0.741 0.3 -1.9 3.3
F 0.635 1.827 -1.269 0.5 -0.1 -1.0
F -1.219 0.818 -1.758 0.0 -0.2 -1.4
C 0.774 -1.059 -0.780 -15.7 -26.4 100.3
F 0.103 -2.202 -0.777 -7.0 -12.3 9.1
F 0.927 -0.710 -1.937 17.7 42.2 -136.9
F 1.966 -1.278 -0.250 9.5 -4.5 14.0
H -1.013 0.485 2.752 -0.1 -0.1 0.3
H -0.925 1.771 -0.037 0.0 0.2 -0.1

Bond to hydrogen, length, relaxed length, force on H away from its neighbour:
O3–H12 0.964 0.964 0.3
C5–H13 1.082 1.082 0.1

O=C(CCl)SCc1ccncc1

Energy above the relaxed shape: 257.5 kcal/mol

20
positions, forces
O 1.176 1.622 -0.933 92.0 -90.1 26.4
C 2.033 0.705 -0.694 -110.8 22.9 -47.4
C 3.388 0.767 -0.123 32.4 59.2 -131.3
Cl 4.128 2.571 -0.665 -18.8 -48.9 18.8
S 1.614 -1.201 -1.035 -28.3 74.3 -11.6
C -0.354 -0.774 -1.672 70.6 -20.4 302.2
C -1.073 -0.540 -0.009 111.8 -4.9 -266.1
C -1.394 0.735 -0.035 -185.4 -52.8 254.1
C -2.477 0.959 1.200 57.9 -28.9 -0.3
N -2.764 -0.256 2.225 -39.0 244.1 -54.5
C -2.130 -1.127 1.702 38.3 -317.0 33.9
C -1.394 -1.642 0.542 -106.8 219.3 128.5
H 4.082 0.109 -0.690 -12.0 5.9 29.4
H 3.280 0.843 0.863 11.0 -4.2 94.3
H -0.429 -1.632 -1.989 -42.1 -192.7 -87.4
H -0.304 0.006 -2.135 11.6 195.4 -128.4
H -1.254 1.564 -0.451 43.2 135.9 -96.2
H -2.824 1.956 1.573 3.5 -23.3 -17.0
H -2.346 -2.124 2.400 16.6 37.0 -28.6
H -1.192 -2.532 0.517 54.3 -211.0 -18.6

Bond to hydrogen, length, relaxed length, force on H away from its neighbour:
C3–H13 1.112 1.087 -26.0
C3–H14 0.995 1.088 92.0
C6–H15 0.918 1.088 213.8
C6–H16 0.908 1.088 233.9
C8–H17 0.938 1.080 169.2
C9–H18 1.120 1.082 -27.5
C11–H19 1.236 1.081 -48.9
C12–H20 0.913 1.082 218.2

C=C/C=C\N(C)CC(N)=O

Energy above the relaxed shape: 6.6 kcal/mol

22
positions, forces
C 1.201 0.771 3.343 -30.8 -28.0 -29.2
C 0.707 0.193 2.185 127.0 95.3 13.4
C 1.432 0.515 0.916 -25.2 -16.6 11.3
C 1.165 0.080 -0.339 3.4 2.4 -0.8
N 0.254 -0.836 -0.818 -0.4 -0.8 0.4
C -0.581 -1.616 0.067 -0.3 0.7 -0.1
C -0.277 -0.601 -2.139 -0.2 -0.1 -0.6
C -1.425 0.405 -2.237 0.4 -0.1 0.0
N -1.534 1.277 -1.203 -1.1 1.3 0.3
O -2.174 0.403 -3.193 -0.3 -0.1 -0.4
H 0.688 0.569 4.270 1.3 1.7 3.8
H 2.070 1.415 3.379 -1.3 -1.9 -5.2
H -0.098 -0.389 2.205 -71.6 -51.4 2.3
H 2.279 1.188 0.978 -2.4 -1.0 5.2
H 1.773 0.496 -1.135 0.1 0.0 -0.7
H -1.026 -2.426 -0.510 0.0 -0.2 0.0
H -1.393 -1.036 0.518 0.0 -0.2 -0.1
H 0.029 -2.049 0.855 0.3 -0.2 0.0
H -0.645 -1.532 -2.566 0.2 0.2 0.1
H 0.521 -0.235 -2.788 -0.2 -0.1 0.2
H -0.822 1.348 -0.498 0.3 0.1 0.0
H -2.216 2.011 -1.288 0.8 -1.0 0.1

Bond to hydrogen, length, relaxed length, force on H away from its neighbour:
C1–H11 1.079 1.079 2.3
C1–H12 1.082 1.082 -2.3
C2–H13 0.994 1.080 88.2
C3–H14 1.084 1.084 -2.2
C4–H15 1.085 1.085 0.6
C6–H16 1.090 1.090 0.1
C6–H17 1.095 1.095 -0.1
C6–H18 1.087 1.087 0.2
C7–H19 1.088 1.088 -0.3
C7–H20 1.092 1.092 -0.3
N9–H21 1.004 1.004 0.2
N9–H22 1.006 1.006 -1.3

C#CCCC(=O)OCP(C)C

Energy above the relaxed shape: 8.3 kcal/mol

24
positions, forces
C -1.490 -1.706 -2.249 -4.9 0.3 -1.1
C -0.410 -2.080 -1.883 -1.1 0.9 -6.1
C 0.915 -2.471 -1.477 -2.9 -33.1 47.9
C 1.688 -1.303 -0.890 10.5 -8.7 31.0
C 1.132 -0.818 0.442 -45.3 -50.5 28.6
O 0.580 -1.548 1.279 29.6 21.6 -35.1
O 1.221 0.481 0.590 15.7 23.2 9.9
C 0.807 1.043 1.879 -46.9 -14.1 -32.6
P -0.864 1.889 1.715 6.1 -5.3 16.1
C -1.844 0.572 0.917 -18.3 5.9 10.9
C -0.555 2.953 0.282 -1.0 43.3 8.2
H -2.454 -1.428 -2.566 -7.9 3.2 -2.1
H 0.800 -3.298 -0.675 6.6 30.3 -26.5
H 1.454 -2.919 -2.291 5.6 -1.7 -10.1
H 1.712 -0.469 -1.549 3.6 13.7 -14.6
H 2.717 -1.611 -0.645 -4.8 2.0 -7.6
H 0.719 0.275 2.632 5.2 -4.7 1.4
H 1.510 1.783 2.104 27.8 22.2 10.2
H -2.846 1.001 0.724 10.4 -4.3 0.5
H -1.986 -0.247 1.637 3.9 2.2 -9.6
H -1.426 0.236 -0.023 2.5 -6.1 -2.1
H -0.185 2.398 -0.541 10.1 -12.6 -20.2
H 0.190 3.768 0.533 -20.3 -20.4 -5.2
H -1.506 3.444 -0.036 15.9 -7.5 8.3

Bond to hydrogen, length, relaxed length, force on H away from its neighbour:
C1–H12 1.052 1.061 8.7
C3–H13 1.158 1.089 -40.7
C3–H14 1.074 1.089 11.2
C4–H15 1.063 1.087 19.9
C4–H16 1.102 1.091 -6.7
C8–H17 1.079 1.088 3.9
C8–H18 1.045 1.088 36.6
C10–H19 1.107 1.089 -11.2
C10–H20 1.100 1.089 -8.4
C10–H21 1.082 1.091 4.7
C11–H22 1.059 1.089 25.8
C11–H23 1.132 1.089 -29.2
C11–H24 1.117 1.090 -19.2